Effects of one substituent, computed (isolated molecules, 298.15 K, ±2 kJ/mol)

Bond dissociation enthalpy

substituent: molecule, product, bond dissociation enthalpy (kJ/mol)
hydroxy: O=C(NCO)c1cccc(C2CC2)c1, O=C(NCO)c1c[c]cc(C2CC2)c1 + [H], 467.0
acetyl: CC(=O)CNC(=O)c1cccc(C2CC2)c1, CC(=O)CNC(=O)c1c[c]cc(C2CC2)c1 + [H], 467.4
isopropyl: CC(C)CNC(=O)c1cccc(C2CC2)c1, CC(C)CNC(=O)c1c[c]cc(C2CC2)c1 + [H], 470.1
dimethylamino: CN(C)CNC(=O)c1cccc(C2CC2)c1, CN(C)CNC(=O)c1c[c]cc(C2CC2)c1 + [H], 470.4
acetoxy: CC(=O)OCNC(=O)c1cccc(C2CC2)c1, CC(=O)OCNC(=O)c1c[c]cc(C2CC2)c1 + [H], 470.5
aminomethyl: NCCNC(=O)c1cccc(C2CC2)c1, NCCNC(=O)c1c[c]cc(C2CC2)c1 + [H], 470.6
methyl: CCNC(=O)c1cccc(C2CC2)c1, CCNC(=O)c1c[c]cc(C2CC2)c1 + [H], 470.7
tert-butyl: CC(C)(C)CNC(=O)c1cccc(C2CC2)c1, CC(C)(C)CNC(=O)c1c[c]cc(C2CC2)c1 + [H], 471.1
ethyl: CCCNC(=O)c1cccc(C2CC2)c1, CCCNC(=O)c1c[c]cc(C2CC2)c1 + [H], 471.1
amino: NCNC(=O)c1cccc(C2CC2)c1, NCNC(=O)c1c[c]cc(C2CC2)c1 + [H], 471.2
cyclopropyl: O=C(NCC1CC1)c1cccc(C2CC2)c1, O=C(NCC1CC1)c1c[c]cc(C2CC2)c1 + [H], 471.2
H: CNC(=O)c1cccc(C2CC2)c1, CNC(=O)c1c[c]cc(C2CC2)c1 + [H], 471.4
vinyl: C=CCNC(=O)c1cccc(C2CC2)c1, C=CCNC(=O)c1c[c]cc(C2CC2)c1 + [H], 471.4
cyano: N#CCNC(=O)c1cccc(C2CC2)c1, N#CCNC(=O)c1c[c]cc(C2CC2)c1 + [H], 471.5
mercapto: O=C(NCS)c1cccc(C2CC2)c1, O=C(NCS)c1c[c]cc(C2CC2)c1 + [H], 471.7
methoxycarbonyl: COC(=O)CNC(=O)c1cccc(C2CC2)c1, COC(=O)CNC(=O)c1c[c]cc(C2CC2)c1 + [H], 471.7
carboxy: O=C(O)CNC(=O)c1cccc(C2CC2)c1, O=C(O)CNC(=O)c1c[c]cc(C2CC2)c1 + [H], 471.7
methylthio: CSCNC(=O)c1cccc(C2CC2)c1, CSCNC(=O)c1c[c]cc(C2CC2)c1 + [H], 471.7
hydroxymethyl: O=C(NCCO)c1cccc(C2CC2)c1, O=C(NCCO)c1c[c]cc(C2CC2)c1 + [H], 471.8
ethynyl: C#CCNC(=O)c1cccc(C2CC2)c1, C#CCNC(=O)c1c[c]cc(C2CC2)c1 + [H], 471.8
methoxy: COCNC(=O)c1cccc(C2CC2)c1, COCNC(=O)c1c[c]cc(C2CC2)c1 + [H], 471.9
acetamido: CC(=O)NCNC(=O)c1cccc(C2CC2)c1, CC(=O)NCNC(=O)c1c[c]cc(C2CC2)c1 + [H], 471.9
formyl: O=CCNC(=O)c1cccc(C2CC2)c1, O=CCNC(=O)c1c[c]cc(C2CC2)c1 + [H], 471.9
trifluoromethyl: O=C(NCC(F)(F)F)c1cccc(C2CC2)c1, O=C(NCC(F)(F)F)c1c[c]cc(C2CC2)c1 + [H], 472.1
fluoro: O=C(NCF)c1cccc(C2CC2)c1, O=C(NCF)c1c[c]cc(C2CC2)c1 + [H], 472.3
chloro: O=C(NCCl)c1cccc(C2CC2)c1, O=C(NCCl)c1c[c]cc(C2CC2)c1 + [H], 472.4
carbamoyl: NC(=O)CNC(=O)c1cccc(C2CC2)c1, NC(=O)CNC(=O)c1c[c]cc(C2CC2)c1 + [H], 472.4
bromo: O=C(NCBr)c1cccc(C2CC2)c1, O=C(NCBr)c1c[c]cc(C2CC2)c1 + [H], 472.5
nitro: O=C(NC[N+](=O)[O-])c1cccc(C2CC2)c1, O=C(NC[N+](=O)[O-])c1c[c]cc(C2CC2)c1 + [H], 472.5
methylsulfonyl: CS(=O)(=O)CNC(=O)c1cccc(C2CC2)c1, CS(=O)(=O)CNC(=O)c1c[c]cc(C2CC2)c1 + [H], 472.9

substituent: molecule, product, bond dissociation enthalpy (kJ/mol)
formyl: O=CC1C=C1c1cccs1, O=C[C]1C=C1c1cccs1 + [H], 373.9
4-pyridyl: C1=C(c2cccs2)C1c1ccncc1, C1=C(c2cccs2)[C]1c1ccncc1 + [H], 378.1
amino: NC1C=C1c1cccs1, N[C]1C=C1c1cccs1 + [H], 402.9
tert-butyl: CC(C)(C)C1C=C1c1cccs1, CC(C)(C)[C]1C=C1c1cccs1 + [H], 409.2
methylsulfonyl: CS(=O)(=O)C1C=C1c1cccs1, CS(=O)(=O)[C]1C=C1c1cccs1 + [H], 409.6
H: C1=C(c2cccs2)C1, [CH]1C=C1c1cccs1 + [H], 412.2

Loss of hydrogen from the alcohol

substituent: molecule, product, reaction enthalpy (kJ/mol)
H: OCCCC1CCC1, O=CCCC1CCC1 + [H][H], 67.5
hydroxymethyl: OCC(CO)CC1CCC1, O=CC(CO)CC1CCC1 + [H][H], 68.2
cyclobutyl: OCC(CC1CCC1)C1CCC1, O=CC(CC1CCC1)C1CCC1 + [H][H], 69.6
methylthio: CSC(CO)CC1CCC1, CSC(C=O)CC1CCC1 + [H][H], 71.0
cyanomethyl: N#CCC(CO)CC1CCC1, N#CCC(C=O)CC1CCC1 + [H][H], 74.4
methoxy: COC(CO)CC1CCC1, COC(C=O)CC1CCC1 + [H][H], 80.0